# Tautomers (calculated, isolated molecules, 298.15 K, ±2 kJ/mol)

tautomer A,tautomer B,ΔH (A to B) (kJ/mol),ΔG (A to B) (kJ/mol),B at equilibrium (%)
CC(C)c1nccc(C2CCC2)n1,CC(C)=C1N=C(C2CCC2)C=CN1,96.3,91.4,<1
CC(C)c1nccc(C2CCC2)n1,CC(C)=C1N=CC=C(C2CCC2)N1,97.3,93.0,<1
CC(C)c1nccc(CC#N)n1,CC(C)C1=NC(=CC#N)C=CN1,42.4,41.9,<1
CC(C)c1nccc(CC#N)n1,CC(C)C1=NC=CC(=CC#N)N1,29.4,30.2,<1
CC(C)c1nccc(CC#N)n1,CC(C)=C1N=C(CC#N)C=CN1,92.4,87.8,<1
CC(C)c1nccc(CC#N)n1,CC(C)=C1N=CC=C(CC#N)N1,101.6,97.1,<1